Computed vibrations (gas phase, harmonic)

FC(F)(F)c1cccc(CC2CC2)c1, C11H11F3:

Harmonic vibrations (cm^-1): 7, 25, 56, 94, 132, 167, 240, 301, 305, 325, 349, 383, 427, 463, 518, 582, 589, 656, 672, 716, 759, 776, 803, 819, 845, 883, 907, 916, 939, 970, 1000, 1005, 1018, 1049, 1077, 1095, 1104, 1135, 1143, 1174, 1189, 1200, 1209, 1224, 1230, 1258, 1322, 1337, 1348, 1368, 1418, 1474, 1481, 1491, 1519, 1530, 1645, 1663, 3034, 3080, 3142, 3147, 3157, 3173, 3183, 3199, 3221, 3228, 3241
Zero-point energy: 123.1 kcal/mol
Entropy at 298.15 K (vibrations below 60 cm^-1 counted as 60): 465.4 J/(mol K)
Rotational constants (GHz): 1.193, 0.386, 0.323

FC(F)(F)c1cccc(CC2CCC2)c1, C12H13F3:

Harmonic vibrations (cm^-1): 1, 20, 49, 79, 128, 148, 178, 223, 277, 323, 333, 354, 398, 429, 457, 517, 580, 589, 611, 666, 675, 717, 759, 770, 792, 821, 880, 899, 914, 920, 937, 938, 968, 986, 1000, 1018, 1059, 1096, 1098, 1126, 1138, 1175, 1189, 1199, 1208, 1215, 1227, 1258, 1260, 1267, 1275, 1292, 1326, 1338, 1349, 1366, 1389, 1481, 1482, 1490, 1494, 1518, 1529, 1644, 1663, 3029, 3041, 3050, 3055, 3069, 3078, 3114, 3118, 3134, 3172, 3193, 3198, 3216
Zero-point energy: 141.5 kcal/mol
Entropy at 298.15 K (vibrations below 60 cm^-1 counted as 60): 483.6 J/(mol K)
Rotational constants (GHz): 1.087, 0.309, 0.267

FC(F)Cc1cccc(-c2cccs2)c1, C12H10F2S:

Harmonic vibrations (cm^-1): 27, 36, 57, 83, 108, 124, 240, 254, 269, 336, 341, 401, 444, 466, 510, 548, 569, 601, 628, 650, 704, 708, 714, 763, 802, 845, 854, 879, 887, 918, 920, 924, 994, 1015, 1025, 1057, 1075, 1100, 1104, 1118, 1152, 1190, 1204, 1233, 1248, 1294, 1313, 1336, 1350, 1390, 1402, 1431, 1465, 1480, 1481, 1521, 1576, 1634, 1654, 3063, 3096, 3122, 3175, 3182, 3188, 3203, 3210, 3226, 3256
Zero-point energy: 118.9 kcal/mol
Entropy at 298.15 K (vibrations below 60 cm^-1 counted as 60): 480.8 J/(mol K)
Rotational constants (GHz): 1.089, 0.267, 0.221

FC(F)c1cccc(CCCl)c1, C9H9ClF2:

Harmonic vibrations (cm^-1): 20, 28, 80, 82, 157, 176, 242, 271, 325, 351, 437, 478, 520, 553, 591, 686, 709, 772, 775, 780, 847, 923, 929, 962, 1001, 1015, 1018, 1065, 1098, 1114, 1132, 1158, 1189, 1200, 1265, 1292, 1299, 1327, 1347, 1364, 1394, 1406, 1481, 1492, 1505, 1528, 1642, 1662, 3060, 3086, 3089, 3109, 3153, 3174, 3186, 3198, 3216
Zero-point energy: 101.4 kcal/mol
Entropy at 298.15 K (vibrations below 60 cm^-1 counted as 60): 447.6 J/(mol K)
Rotational constants (GHz): 1.530, 0.343, 0.291

FCCc1cccc(C2CCC2)c1, C12H15F:

Harmonic vibrations (cm^-1): 28, 42, 87, 95, 114, 129, 222, 279, 315, 335, 342, 376, 466, 539, 576, 634, 652, 717, 738, 786, 797, 811, 850, 905, 915, 921, 938, 955, 963, 993, 1016, 1033, 1042, 1058, 1060, 1085, 1108, 1140, 1184, 1191, 1205, 1232, 1241, 1254, 1261, 1262, 1275, 1286, 1305, 1317, 1331, 1345, 1395, 1424, 1478, 1484, 1493, 1501, 1515, 1525, 1529, 1636, 1656, 3052, 3054, 3060, 3060, 3064, 3069, 3097, 3116, 3121, 3122, 3135, 3154, 3170, 3176, 3198
Zero-point energy: 151.6 kcal/mol
Entropy at 298.15 K (vibrations below 60 cm^-1 counted as 60): 460.0 J/(mol K)
Rotational constants (GHz): 1.213, 0.421, 0.337